Electron affinities of radicals (computed, gas phase, 298.15 K, machine-learned potential, ±2 kJ/mol)

radical: anion; electron affinity (kJ/mol)
CC(C)c1cccc([NH])c1: CC(C)c1cccc([NH-])c1; 157
CC(C)c1cccc([O])c1: CC(C)c1cccc([O-])c1; 218